# Vibrations, calculated (gas phase, harmonic)

## CN(C)CC(=O)N(C)Cc1cccs1, C10H16N2OS

Vibrational wavenumbers, cm⁻¹: 27, 37, 49, 84, 96, 107, 108, 171, 232, 236, 259, 272, 292, 348, 377, 392, 403, 432, 480, 500, 575, 602, 640, 688, 715, 724, 763, 787, 846, 871, 884, 915, 952, 997, 1027, 1063, 1068, 1072, 1098, 1122, 1137, 1156, 1174, 1201, 1207, 1248, 1290, 1297, 1308, 1311, 1377, 1384, 1402, 1437, 1446, 1470, 1475, 1478, 1482, 1489, 1498, 1503, 1507, 1512, 1518, 1536, 1579, 1717, 2953, 2962, 2993, 3026, 3032, 3069, 3073, 3086, 3092, 3120, 3132, 3168, 3176, 3203, 3224, 3251
Zero-point energy: 664 kJ/mol
Entropy at 298.15 K (vibrations below 60 cm^-1 counted as 60): 514.7 J/(mol K)
Rotational constants (GHz): 0.897, 0.486, 0.369

## COC/C=C/C=C/C=C/c1ccc(N)cc1, C14H17NO

Vibrational wavenumbers, cm⁻¹: 21, 29, 41, 46, 92, 109, 123, 156, 175, 215, 224, 252, 268, 287, 331, 366, 382, 400, 419, 430, 445, 518, 539, 560, 594, 618, 653, 730, 803, 808, 824, 834, 863, 868, 895, 941, 947, 955, 970, 985, 990, 1025, 1030, 1088, 1092, 1146, 1149, 1162, 1181, 1186, 1198, 1210, 1231, 1248, 1278, 1310, 1314, 1320, 1326, 1330, 1340, 1360, 1374, 1402, 1471, 1476, 1494, 1499, 1519, 1556, 1622, 1642, 1654, 1666, 1677, 1695, 2992, 2998, 3062, 3086, 3131, 3135, 3137, 3141, 3145, 3149, 3156, 3168, 3171, 3184, 3195, 3569, 3672
Zero-point energy: 730 kJ/mol
Entropy at 298.15 K (vibrations below 60 cm^-1 counted as 60): 544.7 J/(mol K)
Rotational constants (GHz): 2.584, 0.109, 0.108

## COC/C=C/C=C/C=C\c1ccc(N)cc1, C14H17NO

Vibrational wavenumbers, cm⁻¹: 24, 36, 38, 67, 79, 107, 127, 170, 194, 202, 232, 260, 279, 281, 323, 329, 374, 396, 418, 460, 480, 489, 542, 623, 638, 657, 699, 731, 764, 786, 796, 831, 851, 858, 891, 933, 956, 960, 981, 988, 1029, 1032, 1040, 1066, 1090, 1103, 1146, 1174, 1178, 1188, 1198, 1207, 1226, 1247, 1268, 1269, 1308, 1320, 1327, 1331, 1337, 1357, 1423, 1446, 1468, 1481, 1500, 1506, 1522, 1556, 1618, 1634, 1656, 1670, 1674, 1702, 2954, 2975, 2994, 3050, 3135, 3140, 3143, 3149, 3159, 3167, 3169, 3172, 3180, 3184, 3199, 3566, 3669
Zero-point energy: 731 kJ/mol
Entropy at 298.15 K (vibrations below 60 cm^-1 counted as 60): 544.5 J/(mol K)
Rotational constants (GHz): 0.869, 0.168, 0.144

## COC/C=C/C=C\C=C/c1ccc(N)cc1, C14H17NO

Vibrational wavenumbers, cm⁻¹: 18, 29, 37, 66, 88, 109, 131, 136, 194, 204, 231, 262, 287, 291, 358, 384, 395, 418, 427, 449, 482, 516, 568, 591, 622, 649, 714, 732, 765, 790, 810, 832, 843, 856, 865, 947, 960, 968, 976, 981, 990, 1019, 1028, 1034, 1092, 1095, 1144, 1146, 1170, 1186, 1199, 1213, 1220, 1243, 1272, 1287, 1310, 1320, 1333, 1340, 1357, 1390, 1404, 1460, 1476, 1482, 1494, 1499, 1518, 1555, 1610, 1626, 1655, 1667, 1673, 1692, 2991, 2998, 3062, 3086, 3141, 3144, 3146, 3152, 3159, 3168, 3171, 3175, 3183, 3185, 3199, 3569, 3672
Zero-point energy: 732 kJ/mol
Entropy at 298.15 K (vibrations below 60 cm^-1 counted as 60): 540.4 J/(mol K)
Rotational constants (GHz): 1.709, 0.138, 0.134

## COC/C=C/C=C\C=C\c1ccc(N)cc1, C14H17NO

Vibrational wavenumbers, cm⁻¹: 18, 22, 45, 53, 91, 113, 129, 152, 169, 201, 224, 246, 278, 289, 346, 363, 388, 412, 425, 447, 456, 515, 550, 562, 609, 649, 668, 729, 775, 811, 824, 835, 852, 870, 875, 947, 947, 959, 969, 980, 992, 1013, 1030, 1051, 1090, 1101, 1146, 1151, 1181, 1187, 1198, 1216, 1234, 1256, 1283, 1292, 1312, 1318, 1327, 1345, 1352, 1360, 1391, 1450, 1474, 1477, 1494, 1499, 1519, 1556, 1617, 1631, 1654, 1667, 1676, 1691, 2990, 2997, 3061, 3086, 3135, 3142, 3146, 3147, 3154, 3168, 3168, 3170, 3179, 3184, 3193, 3570, 3674
Zero-point energy: 731 kJ/mol
Entropy at 298.15 K (vibrations below 60 cm^-1 counted as 60): 545.3 J/(mol K)
Rotational constants (GHz): 1.132, 0.145, 0.132

## COC(=O)CN(C)C(=O)Cc1ccco1, C10H13NO4

Vibrational wavenumbers, cm⁻¹: 25, 38, 55, 66, 78, 119, 140, 147, 160, 164, 225, 248, 307, 321, 361, 381, 418, 510, 565, 592, 610, 633, 654, 716, 746, 783, 814, 844, 890, 901, 911, 958, 964, 979, 1025, 1037, 1069, 1104, 1142, 1153, 1163, 1186, 1205, 1219, 1226, 1252, 1264, 1273, 1330, 1352, 1407, 1425, 1443, 1450, 1480, 1482, 1494, 1498, 1498, 1509, 1538, 1551, 1642, 1726, 1802, 3037, 3053, 3068, 3075, 3100, 3110, 3142, 3152, 3176, 3185, 3251, 3265, 3292
Zero-point energy: 593 kJ/mol
Entropy at 298.15 K (vibrations below 60 cm^-1 counted as 60): 520.9 J/(mol K)
Rotational constants (GHz): 1.139, 0.347, 0.306